Electron affinities of radicals (calculated, gas phase, 298.15 K, from a machine-learned potential, ±2 kJ/mol):

{"radical": "NC(=O)C1[CH]C(=O)NC1=O", "anion": "NC(=O)C1[CH-]C(=O)NC1=O", "electron_affinity_kj_per_mol": 232.1}
{"radical": "NC(=O)C1[C](c2ccccc2)C(=O)NC1=O", "anion": "NC(=O)C1C(=O)NC(=O)[C-]1c1ccccc1", "electron_affinity_kj_per_mol": 252.6}
{"radical": "NC(=O)C1[C]([SiH3])C(=O)NC1=O", "anion": "NC(=O)C1C(=O)NC(=O)[C-]1[SiH3]", "electron_affinity_kj_per_mol": 265.8}
{"radical": "NC(=O)[C]1CC(=O)NC1=O", "anion": "NC(=O)[C-]1CC(=O)NC1=O", "electron_affinity_kj_per_mol": 287.9}
{"radical": "NC(=O)[C]1C(=O)NC(=O)C1[SiH3]", "anion": "NC(=O)[C-]1C(=O)NC(=O)C1[SiH3]", "electron_affinity_kj_per_mol": 292.0}
{"radical": "NC(=O)[C]1C(=O)NC(=O)C1c1ccccc1", "anion": "NC(=O)[C-]1C(=O)NC(=O)C1c1ccccc1", "electron_affinity_kj_per_mol": 300.8}
{"radical": "[NH]C(=O)C1CC(=O)NC1=O", "anion": "[NH-]C(=O)C1CC(=O)NC1=O", "electron_affinity_kj_per_mol": 331.0}
{"radical": "[NH]C(=O)C1C(=O)NC(=O)C1c1ccccc1", "anion": "[NH-]C(=O)C1C(=O)NC(=O)C1c1ccccc1", "electron_affinity_kj_per_mol": 339.7}
{"radical": "NC(=O)C1CC(=O)[N]C1=O", "anion": "NC(=O)C1CC(=O)[N-]C1=O", "electron_affinity_kj_per_mol": 432.0}
{"radical": "NC(=O)C1C(=O)[N]C(=O)C1[SiH3]", "anion": "NC(=O)C1C(=O)[N-]C(=O)C1[SiH3]", "electron_affinity_kj_per_mol": 442.8}